A molecule relaxed and distorted, calculated positions (Å). Atoms in the order of the SMILES, hydrogens last

N#CC/N=C\CF:

2.526 eV higher:
| atom | x (Å) | y (Å) | z (Å) |
| --- | --- | --- | --- |
| N1 | 0.996 | 0.947 | -2.169 |
| C2 | 0.317 | 1.409 | -1.254 |
| C3 | -0.788 | 1.292 | -0.113 |
| N4 | -1.524 | 0.185 | 0.095 |
| C5 | -0.825 | -1.027 | 0.345 |
| C6 | 0.818 | -1.044 | 0.497 |
| F7 | 1.177 | -2.163 | 1.275 |
| H8 | -0.174 | 1.694 | 0.806 |
| H9 | -1.491 | 2.106 | -0.462 |
| H10 | -1.197 | -1.911 | 0.764 |
| H11 | 1.164 | -0.154 | 0.775 |
| H12 | 1.244 | -1.089 | -0.427 |

Relaxed:
| atom | x (Å) | y (Å) | z (Å) |
| --- | --- | --- | --- |
| N1 | 0.945 | 1.059 | -2.186 |
| C2 | 0.215 | 1.207 | -1.301 |
| C3 | -0.702 | 1.327 | -0.163 |
| N4 | -1.393 | 0.075 | 0.154 |
| C5 | -0.689 | -0.945 | 0.433 |
| C6 | 0.808 | -1.066 | 0.468 |
| F7 | 1.134 | -2.145 | 1.267 |
| H8 | -0.137 | 1.687 | 0.699 |
| H9 | -1.450 | 2.078 | -0.403 |
| H10 | -1.220 | -1.859 | 0.683 |
| H11 | 1.284 | -0.176 | 0.883 |
| H12 | 1.207 | -1.240 | -0.532 |